**Conformers, computed (isolated molecules, atoms numbered as in the SMILES, hydrogens last, ±0.004 eV)**

**CS(=O)(=O)[C@H]1CCN(COc2csnn2)C[C@@H](C(N)=O)C1**

conformer: shape | ΔE (eV)
1: C1-S2-C5-C6 -65°; C7-N8-C9-O10 -93°; N8-C9-O10-C11 -64°; C9-O10-C11-C12 150°; C16-C17-C18-N19 -97° | 0.000
2: C1-S2-C5-C6 -179°; C7-N8-C9-O10 -66°; N8-C9-O10-C11 -80°; C9-O10-C11-C12 175°; C16-C17-C18-N19 -84°; hydrogen bond N19-H···N14 2.25 Å | 0.014
3: C1-S2-C5-C6 176°; C7-N8-C9-O10 -94°; N8-C9-O10-C11 -67°; C9-O10-C11-C12 161°; C16-C17-C18-N19 -95° | 0.050
4: C1-S2-C5-C6 -65°; C7-N8-C9-O10 69°; N8-C9-O10-C11 179°; C9-O10-C11-C12 180°; C16-C17-C18-N19 -109° | 0.122

**CS(=O)(=O)[C@H]1CCN[C@H](Cc2ccncc2)C1**

1: C1-S2-C5-C6 -64°; N8-C9-C10-C11 57°; C9-C10-C11-C12 75°; S2 on C5 equatorial; C10 on C9 axial | 0.000
2: C1-S2-C5-C6 64°; N8-C9-C10-C11 58°; C9-C10-C11-C12 -99°; S2 on C5 equatorial; C10 on C9 axial | 0.011
3: C1-S2-C5-C6 170°; N8-C9-C10-C11 175°; C9-C10-C11-C12 113°; S2 on C5 axial; C10 on C9 equatorial | 0.013
4: C1-S2-C5-C6 174°; N8-C9-C10-C11 58°; C9-C10-C11-C12 -102°; S2 on C5 equatorial; C10 on C9 axial | 0.019
5: C1-S2-C5-C6 -68°; N8-C9-C10-C11 172°; C9-C10-C11-C12 97°; S2 on C5 equatorial; C10 on C9 axial | 0.021